# Computed tautomers (isolated molecules, 298.15 K, ±0.018 eV)

{"tautomer_a": "CN(C)C=C(O)N(C)C", "tautomer_b": "CN(C)CC(=O)N(C)C", "delta_h_a_to_b_ev": -0.792, "delta_g_a_to_b_ev": -0.840}
{"tautomer_a": "C=C(O)OCCN(C)C", "tautomer_b": "CC(=O)OCCN(C)C", "delta_h_a_to_b_ev": -1.024, "delta_g_a_to_b_ev": -1.074}
{"tautomer_a": "S=C1C=CC=C(Cl)C1", "tautomer_b": "Sc1cccc(Cl)c1", "delta_h_a_to_b_ev": -1.030, "delta_g_a_to_b_ev": -1.033}